Molecules relaxed and distorted, calculated positions (Å). Atoms in the order of the SMILES, hydrogens last

## Cc1ccc([C@@H]2C[C@H]2/C=C/F)cc1

Relaxed:
atom x y z
C1 -2.036 -3.975 -0.549
C2 -1.245 -2.715 -0.344
C3 -0.999 -1.838 -1.399
C4 -0.262 -0.675 -1.206
C5 0.249 -0.352 0.050
C6 1.048 0.891 0.243
C7 0.832 1.761 1.449
C8 0.392 2.244 0.095
C9 1.100 3.338 -0.605
C10 1.798 4.271 0.026
F11 2.447 5.236 -0.647
C12 0.007 -1.229 1.105
C13 -0.730 -2.392 0.911
H14 -1.383 -4.849 -0.565
H15 -2.755 -4.120 0.257
H16 -2.580 -3.948 -1.490
H17 -1.394 -2.065 -2.381
H18 -0.091 -0.002 -2.037
H19 2.070 0.848 -0.115
H20 1.699 2.214 1.903
H21 0.056 1.467 2.141
H22 -0.674 2.198 -0.088
H23 1.048 3.379 -1.686
H24 1.918 4.359 1.095
H25 0.395 -0.996 2.089
H26 -0.912 -3.055 1.747

306 meV higher:
atom x y z
C1 -2.003 -3.945 -0.569
C2 -1.225 -2.733 -0.341
C3 -1.006 -1.826 -1.388
C4 -0.247 -0.689 -1.205
C5 0.267 -0.355 0.059
C6 1.036 0.897 0.225
C7 0.848 1.759 1.469
C8 0.378 2.237 0.088
C9 1.107 3.342 -0.575
C10 1.819 4.271 0.025
F11 2.422 5.219 -0.642
C12 0.007 -1.224 1.088
C13 -0.755 -2.397 0.898
H14 -1.362 -4.839 -0.551
H15 -2.757 -4.157 0.256
H16 -2.596 -3.966 -1.493
H17 -1.365 -2.070 -2.415
H18 -0.124 -0.001 -2.019
H19 2.106 0.862 -0.124
H20 1.726 2.177 1.896
H21 0.047 1.443 2.129
H22 -0.704 2.200 -0.099
H23 1.021 3.416 -1.665
H24 1.961 4.319 1.082
H25 0.356 -0.994 2.067
H26 -0.903 -3.077 1.753

## O=C/C=C/C=C/C=C/C(F)(F)F

1312 meV higher:
atom x y z
O1 -5.223 -0.379 -2.135
C2 -4.247 -0.771 -1.533
C3 -3.028 0.018 -1.351
C4 -1.983 -0.484 -0.667
C5 -0.748 0.226 -0.442
C6 0.284 -0.295 0.250
C7 1.503 0.223 0.561
C8 2.544 -0.089 1.169
C9 3.813 0.656 1.403
F10 4.038 0.827 2.713
F11 4.864 -0.017 0.917
F12 3.816 1.864 0.836
H13 -4.230 -1.777 -1.075
H14 -3.008 1.009 -1.785
H15 -2.063 -1.485 -0.253
H16 -0.662 1.225 -0.854
H17 0.200 -1.294 0.663
H18 1.604 1.419 0.062
H19 2.511 -1.077 1.606

Relaxed:
atom x y z
O1 -5.223 -0.379 -2.135
C2 -4.247 -0.771 -1.533
C3 -3.028 0.018 -1.351
C4 -1.983 -0.484 -0.667
C5 -0.748 0.226 -0.442
C6 0.284 -0.295 0.250
C7 1.520 0.423 0.477
C8 2.544 -0.089 1.169
C9 3.813 0.656 1.403
F10 4.038 0.827 2.713
F11 4.864 -0.017 0.917
F12 3.816 1.864 0.836
H13 -4.230 -1.777 -1.075
H14 -3.008 1.009 -1.785
H15 -2.063 -1.485 -0.253
H16 -0.662 1.225 -0.854
H17 0.200 -1.294 0.663
H18 1.604 1.419 0.062
H19 2.511 -1.077 1.606

## Fc1ccc(-c2cc(Cl)no2)cc1

Relaxed:
atom x y z
F1 0.075 -0.510 -4.197
C2 0.033 -0.382 -2.864
C3 -0.545 -1.390 -2.115
C4 -0.585 -1.252 -0.734
C5 -0.051 -0.117 -0.120
C6 -0.090 0.028 1.330
C7 0.337 0.998 2.184
C8 -0.026 0.484 3.451
Cl9 0.232 1.230 4.959
N10 -0.614 -0.680 3.391
O11 -0.658 -0.974 2.030
C12 0.525 0.883 -0.907
C13 0.571 0.756 -2.287
H14 -0.950 -2.259 -2.608
H15 -1.032 -2.027 -0.128
H16 0.827 1.928 1.970
H17 0.940 1.766 -0.443
H18 1.011 1.517 -2.913

1782 meV higher:
atom x y z
F1 0.121 -0.520 -4.261
C2 0.068 -0.378 -2.870
C3 -0.529 -1.435 -2.210
C4 -0.569 -1.178 -0.727
C5 -0.115 -0.170 -0.095
C6 -0.045 0.008 1.347
C7 0.298 0.985 2.128
C8 -0.027 0.479 3.450
Cl9 0.158 1.152 5.000
N10 -0.657 -0.630 3.415
O11 -0.682 -0.988 2.051
C12 0.606 0.941 -0.932
C13 0.508 0.766 -2.336
H14 -0.974 -2.281 -2.571
H15 -1.034 -2.005 -0.163
H16 0.868 1.891 1.999
H17 0.991 1.759 -0.488
H18 1.038 1.516 -2.917